Distorted molecules, calculated positions (Å) and forces (eV/Å, ±0.009). Atoms in the order of the SMILES, hydrogens last

O=C(O)[C@H](CO)[C@H]1CO1:

Energy above the relaxed shape: 8.928 eV

17
positions, forces
O -2.125 -0.150 0.639 -19.171 -13.733 31.968
C -1.659 0.198 -0.144 17.188 12.325 -32.150
O -2.360 0.260 -1.503 0.789 0.126 1.286
C -0.198 0.562 -0.248 -3.284 -1.521 -10.829
C 0.539 -0.547 -1.179 -1.156 -0.065 -1.532
O 1.871 -0.142 -1.510 -12.451 -2.088 -25.047
C 0.390 0.555 0.923 -4.007 10.416 5.912
C 0.825 -0.335 1.807 2.388 -5.635 6.043
O 1.676 0.524 1.059 5.804 -1.385 -0.167
H -3.247 -0.114 -1.331 0.684 0.333 -0.054
H -0.259 1.512 -0.868 0.955 -0.849 1.017
H 0.503 -1.573 -0.700 0.226 1.136 -0.217
H 0.005 -0.664 -2.154 0.253 0.277 0.981
H 2.149 -0.105 -0.837 12.217 1.883 25.963
H 0.038 1.567 1.497 0.018 -1.889 -0.822
H 0.793 -1.428 1.501 0.530 1.347 0.611
H 0.966 -0.115 2.985 -0.983 -0.677 -2.965

[SiH3][C@H]1O[C@H]1c1ccco1:

Energy above the relaxed shape: 0.344 eV

17
positions, forces
Si -1.078 0.141 2.188 -2.051 1.621 -0.422
C -1.166 1.498 0.800 1.232 -2.283 0.972
O 0.073 2.141 0.469 0.573 0.388 0.411
C -0.483 1.295 -0.496 -0.962 0.840 -0.107
C 0.286 0.139 -0.863 -0.943 -1.146 -1.123
C 1.473 -0.313 -0.519 3.072 -0.672 1.188
C 1.726 -1.543 -1.244 0.351 -0.194 -0.110
C 0.612 -1.716 -2.021 1.402 -0.271 1.035
O -0.255 -0.735 -1.785 -1.453 1.203 -0.115
H 0.046 -0.690 2.028 0.974 -0.822 -0.142
H -1.040 0.888 3.465 0.101 -0.154 0.000
H -2.414 -0.592 2.141 0.784 0.208 0.001
H -1.991 2.143 0.814 -1.147 0.939 -0.107
H -0.923 1.837 -1.309 -0.181 0.108 -0.552
H 2.171 0.159 0.187 -0.587 -0.278 -0.485
H 2.634 -2.182 -1.182 -1.051 0.688 -0.125
H 0.299 -2.492 -2.678 -0.117 -0.174 -0.320

C=C(CO/C=C\c1ccc(C#N)cc1)NC(C)=O:

Energy above the relaxed shape: 0.989 eV

32
positions, forces
C -3.965 1.354 -0.892 0.020 -0.043 -0.021
C -2.694 1.004 -1.112 0.055 0.041 0.038
C -1.581 2.009 -1.023 -0.037 0.015 0.024
O -0.450 1.498 -0.310 0.029 -0.003 -0.004
C -0.688 1.236 1.001 -0.002 -0.002 0.016
C 0.225 0.706 1.828 -0.026 0.004 0.025
C 1.599 0.308 1.545 0.014 -0.026 0.021
C 2.250 0.558 0.327 0.024 -0.010 -0.004
C 3.561 0.152 0.129 -0.006 0.016 0.019
C 4.253 -0.511 1.144 -0.012 0.002 -0.038
C 5.609 -0.927 0.933 -0.026 0.007 0.010
N 6.704 -1.261 0.761 0.021 -0.009 -0.002
C 3.621 -0.766 2.361 0.014 -0.011 0.032
C 2.313 -0.358 2.553 -0.012 0.020 -0.045
N -2.225 -0.262 -1.477 -0.374 0.945 0.384
C -2.973 -1.394 -1.696 0.399 2.049 0.029
C -2.029 -2.444 -2.048 -4.753 -5.998 0.745
O -4.186 -1.403 -1.664 0.248 -0.512 -0.054
H -4.167 2.375 -0.605 -0.016 0.032 0.007
H -4.781 0.663 -1.012 0.007 0.013 0.010
H -1.944 2.923 -0.554 0.005 0.015 0.000
H -1.193 2.244 -2.012 0.004 0.006 -0.016
H -1.686 1.470 1.351 0.003 -0.002 0.004
H -0.120 0.546 2.841 0.011 0.008 -0.028
H 1.730 1.078 -0.460 -0.002 0.003 -0.005
H 4.057 0.355 -0.809 0.000 -0.006 -0.004
H 4.158 -1.279 3.146 -0.005 0.004 -0.001
H 1.827 -0.556 3.498 -0.003 0.000 0.014
H -1.225 -0.374 -1.450 -0.049 0.033 -0.012
H -1.255 -2.682 -1.403 1.774 0.352 1.041
H -1.850 -2.588 -3.064 0.685 0.388 -1.661
H -2.769 -3.497 -1.858 2.010 2.670 -0.522

C/N=C(/CF)CC(C)=O:

Energy above the relaxed shape: 0.548 eV

19
positions, forces
C 0.814 -1.267 1.653 2.263 -2.288 -0.093
N -0.460 -1.209 1.083 -1.413 -0.058 0.482
C -0.631 -0.778 -0.081 0.779 0.474 -1.587
C -2.014 -0.773 -0.637 0.309 -0.115 -1.395
F -2.307 0.430 -1.268 0.279 0.366 -0.170
C 0.497 -0.299 -1.039 -1.452 1.355 2.120
C 1.147 0.968 -0.509 3.574 0.405 0.028
C 0.314 2.129 -0.063 -3.633 -3.234 -0.488
O 2.403 1.060 -0.482 -2.941 -0.372 -0.073
H 0.984 -0.482 2.333 0.067 1.280 0.722
H 0.913 -2.183 2.280 -0.251 0.506 -0.458
H 1.673 -1.309 0.936 -0.624 0.237 0.413
H -2.119 -1.544 -1.423 0.009 0.139 0.500
H -2.724 -0.870 0.127 -0.877 -0.519 1.066
H 0.067 -0.020 -1.961 -0.579 0.099 -1.193
H 1.231 -1.025 -1.164 1.235 -1.212 -0.261
H -0.495 2.304 -0.831 0.646 -0.215 0.835
H 0.854 2.970 0.035 2.046 2.732 0.542
H -0.219 1.846 0.895 0.560 0.419 -0.991

C/N=C(/CN)[S@](C)=O:

Energy above the relaxed shape: 0.169 eV

18
positions, forces
C -0.629 0.988 1.947 0.024 -0.010 -0.022
N 0.153 1.112 0.729 -0.016 -0.001 -0.016
C -0.078 0.380 -0.275 0.010 0.015 0.037
C 0.731 0.486 -1.550 -0.059 0.025 -0.095
N 1.715 1.547 -1.561 -2.293 0.043 -3.733
S -1.411 -0.885 -0.358 0.015 0.016 -0.008
C -0.441 -2.154 0.479 -0.002 -0.012 -0.015
O -1.520 -1.290 -1.778 -0.009 -0.009 -0.007
H -0.036 0.449 2.686 -0.001 0.001 0.008
H -1.585 0.476 1.819 -0.006 0.003 0.000
H -0.810 1.984 2.343 0.000 0.003 -0.002
H 0.045 0.602 -2.387 0.005 -0.026 0.008
H 1.218 -0.477 -1.716 0.009 -0.020 -0.005
H 1.241 2.440 -1.603 -0.017 -0.020 -0.099
H 2.168 1.553 -0.747 2.335 -0.016 3.932
H 0.471 -2.330 -0.087 0.001 0.000 -0.001
H -0.217 -1.830 1.493 0.002 0.005 0.020
H -1.054 -3.052 0.495 0.003 -0.001 0.000

CC(=O)NCOC(=O)/C=C/C(C)C:

Energy above the relaxed shape: 0.348 eV

28
positions, forces
C -1.883 -0.948 -4.473 -0.211 1.479 -0.134
C -0.586 -0.223 -4.145 1.353 -1.505 -1.339
O 0.456 -0.536 -4.736 -1.042 0.609 0.698
N -0.635 0.721 -3.182 -0.091 0.102 -0.397
C 0.511 1.386 -2.698 0.494 -1.440 -0.106
O 1.062 0.681 -1.540 -0.750 0.902 -0.087
C 0.252 0.805 -0.456 0.742 -0.569 0.147
O -0.819 1.362 -0.456 -0.015 0.134 -0.194
C 0.879 0.141 0.703 0.826 -0.527 0.850
C 0.294 0.151 1.913 -0.098 -0.088 -0.639
C 0.802 -0.460 3.167 2.051 -1.171 -0.800
C -0.122 -1.519 3.696 -2.376 0.466 -1.123
C 1.132 0.576 4.185 -1.580 2.226 0.301
H -2.747 -0.415 -4.027 0.328 -0.513 -0.331
H -1.969 -0.976 -5.566 -0.077 0.071 0.350
H -1.829 -1.958 -4.128 0.033 -0.527 0.343
H -1.480 0.798 -2.688 -0.867 0.333 0.697
H 0.284 2.395 -2.440 -0.029 0.570 0.254
H 1.258 1.272 -3.470 0.275 0.258 0.061
H 1.871 -0.353 0.578 -0.951 0.526 -0.110
H -0.670 0.616 2.000 -0.431 0.357 -0.062
H 1.761 -0.969 2.923 -0.387 0.195 -0.046
H -0.326 -2.305 2.947 0.255 0.320 0.353
H -1.121 -1.043 3.903 0.748 -0.443 -0.039
H 0.206 -1.963 4.596 0.556 -0.439 0.948
H 1.838 1.338 3.822 -0.095 -0.445 0.113
H 0.183 1.146 4.431 0.895 -0.462 -0.188
H 1.458 0.171 5.118 0.445 -0.415 0.482

CC(C)CN(C)/C=C/Oc1ccccc1:

Energy above the relaxed shape: 0.415 eV

34
positions, forces
C -4.904 0.052 0.374 0.582 0.979 -1.459
C -3.509 -0.518 0.256 1.414 0.365 0.468
C -2.793 -0.511 1.595 0.523 -0.327 2.008
C -2.666 0.298 -0.736 -1.289 0.379 -1.639
N -1.316 -0.156 -1.034 -0.795 0.007 0.142
C -1.179 -1.504 -1.521 0.266 -0.482 -0.186
C -0.326 0.304 -0.214 -0.707 1.915 0.400
C 0.802 -0.298 0.069 1.907 0.179 1.434
O 1.693 0.376 0.968 0.162 -0.830 -1.325
C 2.994 0.486 0.489 -0.416 0.332 0.212
C 3.372 0.336 -0.840 -0.097 -0.120 -0.158
C 4.702 0.546 -1.202 -0.063 0.082 -0.316
C 5.658 0.908 -0.256 0.808 0.105 -1.410
C 5.270 1.089 1.043 -0.534 -0.295 0.525
C 3.954 0.870 1.416 -0.221 -0.093 0.305
H -4.874 1.088 0.743 0.021 -0.227 -0.229
H -5.391 0.030 -0.620 0.079 0.164 0.509
H -5.488 -0.499 1.046 -0.865 -0.902 0.968
H -3.540 -1.548 -0.088 -0.180 -0.168 -0.208
H -3.397 -1.085 2.366 0.669 0.618 -0.799
H -2.695 0.541 1.995 -0.087 -0.981 -0.444
H -1.740 -0.964 1.615 -1.519 0.614 -0.336
H -2.642 1.374 -0.461 0.173 -0.680 0.151
H -3.246 0.289 -1.704 0.592 -0.012 0.626
H -2.024 -1.736 -2.178 0.236 0.055 0.107
H -0.236 -1.598 -2.094 -0.486 0.098 0.200
H -1.138 -2.270 -0.716 -0.084 0.366 -0.213
H -0.464 1.321 0.228 -0.043 -0.968 -0.518
H 1.098 -1.284 -0.218 0.176 -0.321 -0.113
H 2.649 0.072 -1.599 -0.039 0.039 0.050
H 4.954 0.477 -2.260 0.080 -0.098 0.341
H 6.699 1.081 -0.573 -0.664 -0.123 0.252
H 5.979 1.353 1.790 0.418 0.230 0.425
H 3.641 0.974 2.439 -0.015 0.105 0.232